Reaction thermochemistry (computed, isolated molecules, 298.15 K, ±0.03 eV)

| reaction | heat of reaction (eV) |
| --- | --- |
| Nc1ccc(CO)s1 + ClCl → Nc1ccc(C(O)Cl)s1 + Cl | -1.391 |
| Nc1ccc(CO)s1 + O[N+](=O)[O-] → Nc1cc([N+](=O)[O-])c(CO)s1 + O | -1.340 |
| Nc1ccc(CO)s1 + C → CO + Cc1ccc(N)s1 | 0.231 |
| Nc1ccc(CO)s1 → Nc1ccc(C=O)s1 + [H][H] | 0.489 |